Distorted molecules, calculated positions (Å) and forces (kJ/mol/Å, ±0.9). Atoms in the order of the SMILES, hydrogens last

CC#CCC(=O)[C@H](O)c1ccc(C)cc1

Energy above the relaxed shape: 215.5 kJ/mol

atom x y z Fx Fy Fz
C1 -0.472 -3.829 -2.484 -96.0 -267.2 -403.0
C2 0.365 -3.101 -1.704 565.6 565.4 588.5
C3 1.079 -2.368 -0.929 -457.0 -440.5 -514.9
C4 1.931 -1.568 -0.177 97.1 305.8 217.8
C5 2.362 -0.145 -0.772 -588.2 -288.1 -81.7
O6 3.450 0.244 -0.802 332.2 150.2 -0.2
C7 1.096 0.659 -1.408 430.6 344.2 477.4
O8 1.665 1.786 -2.020 88.5 24.3 -28.1
C9 0.208 1.081 -0.232 -286.0 -515.6 -259.4
C10 -0.962 0.247 0.030 186.1 293.4 99.2
C11 -1.757 0.584 1.116 -69.6 -209.7 -164.1
C12 -1.499 1.638 1.905 83.9 353.7 331.8
C13 -2.389 2.014 3.147 -229.0 -108.3 -402.9
C14 -0.333 2.428 1.704 -121.5 -243.7 -243.9
C15 0.443 2.079 0.569 276.4 401.5 301.0
H16 0.065 -4.549 -3.184 -34.8 43.7 114.0
H17 -0.986 -3.252 -3.231 -40.1 75.9 -14.1
H18 -1.219 -4.354 -1.959 -75.5 -76.8 71.8
H19 2.847 -2.056 0.053 76.1 -47.6 32.8
H20 1.429 -1.274 0.796 51.3 -38.8 -75.2
H21 0.618 0.140 -2.080 -254.0 -310.5 -320.4
H22 2.642 1.670 -1.967 -87.3 21.9 -1.9
H23 -1.164 -0.558 -0.583 -46.8 -152.5 -108.5
H24 -2.638 -0.013 1.312 -5.6 -7.0 5.5
H25 -2.975 1.135 3.445 34.9 22.5 24.5
H26 -3.159 2.794 2.873 80.3 -69.0 6.3
H27 -1.822 2.407 3.882 175.3 92.6 244.2
H28 -0.103 3.306 2.220 21.8 91.5 101.8
H29 1.422 2.607 0.422 -108.8 -11.6 1.7

CC(=O)N[C@H](Br)CCc1ccc(N)cc1

Energy above the relaxed shape: 109.3 kJ/mol

atom x y z Fx Fy Fz
C1 -0.676 -2.560 -1.732 1.8 1.7 -0.1
C2 -1.817 -1.621 -1.439 -5.0 -1.7 -2.1
O3 -2.952 -1.815 -1.824 3.0 0.9 1.3
N4 -1.470 -0.516 -0.701 0.5 0.6 1.7
C5 -2.378 0.548 -0.510 -0.1 0.5 -2.4
Br6 -2.298 1.846 -2.037 0.2 0.5 0.7
C7 -2.204 1.304 0.797 -1.4 -4.3 2.4
C8 -0.922 2.124 0.970 2.7 1.3 -4.0
C9 0.344 1.315 0.856 25.4 47.1 -100.5
C10 0.690 0.377 1.830 57.2 -92.5 64.3
C11 1.802 -0.440 1.685 -46.6 167.9 -192.1
C12 2.574 -0.227 0.435 347.7 -968.0 1003.1
N13 3.690 -1.209 0.368 -129.8 153.9 -132.8
C14 2.284 0.605 -0.421 -140.8 576.1 -664.5
C15 1.168 1.419 -0.264 -125.0 76.6 38.5
H16 -1.040 -3.582 -1.686 -0.1 -1.3 -0.1
H17 0.160 -2.428 -1.047 -0.5 -0.8 -0.3
H18 -0.330 -2.367 -2.747 -0.1 -0.7 0.6
H19 -0.495 -0.349 -0.515 -0.9 0.7 -0.9
H20 -3.381 0.148 -0.614 0.6 0.5 0.9
H21 -2.271 0.553 1.590 -0.7 0.8 -0.7
H22 -3.061 1.970 0.906 1.7 -0.4 0.3
H23 -0.909 2.922 0.228 0.2 -1.2 0.4
H24 -0.968 2.599 1.951 0.7 -0.3 1.6
H25 0.073 0.273 2.714 -5.3 3.3 3.3
H26 2.044 -1.166 2.451 26.4 -1.4 -29.9
H27 4.072 -1.583 1.220 -30.0 42.4 19.6
H28 4.414 -0.853 -0.232 28.7 -16.4 -1.2
H29 2.899 0.696 -1.307 -6.8 14.0 -10.3
H30 0.917 2.130 -1.040 -3.8 0.4 2.9

Cc1ccc(-c2nccc(N)n2)cc1

Energy above the relaxed shape: 479.7 kJ/mol

atom x y z Fx Fy Fz
C1 0.171 3.384 -3.187 -331.0 -29.2 274.4
C2 0.159 2.284 -2.085 -84.6 -145.8 128.6
C3 0.609 2.439 -0.681 193.0 950.9 -570.8
C4 0.764 1.701 0.324 -503.2 -860.6 -577.1
C5 0.125 0.308 -0.083 270.4 222.4 645.1
C6 0.081 -0.664 1.018 -77.0 -510.2 -207.0
N7 0.578 -0.461 2.165 176.7 481.9 214.8
C8 0.697 -1.211 3.196 -329.5 -771.2 -273.2
C9 0.205 -2.664 3.014 -52.8 433.0 -351.4
C10 -0.403 -2.928 1.669 367.7 621.5 173.2
N11 -0.799 -4.103 1.318 -335.2 -533.6 74.3
N12 -0.334 -1.965 0.683 -74.4 31.7 94.5
C13 -0.378 0.037 -1.236 -257.4 -169.7 -430.6
C14 -0.373 1.032 -2.257 -52.6 -69.2 -190.9
H15 -0.733 3.226 -3.924 180.9 54.9 154.0
H16 0.158 4.350 -2.584 -30.4 -84.5 -125.4
H17 1.070 3.306 -3.659 225.0 0.0 -159.8
H18 1.050 3.559 -0.588 -89.5 -206.4 7.5
H19 1.104 1.804 1.183 290.4 121.3 717.6
H20 1.032 -1.010 4.129 129.9 146.0 232.9
H21 0.079 -3.442 3.679 25.4 -112.2 179.1
H22 -1.164 -4.703 2.149 104.5 129.5 -207.4
H23 -1.458 -4.164 0.527 79.8 25.8 55.3
H24 -0.914 -0.978 -1.472 128.1 201.3 70.7
H25 -0.818 0.675 -3.222 46.0 72.1 71.8

CN(C)/C(Cc1ccc(F)cc1)=N/O

Energy above the relaxed shape: 63.9 kJ/mol

atom x y z Fx Fy Fz
C1 1.284 -1.247 2.873 -51.7 -137.4 4.6
N2 0.406 -0.367 2.184 63.5 230.0 -185.2
C3 -0.858 -0.912 1.849 -212.8 -55.3 -37.9
C4 0.988 0.410 1.144 263.0 -123.5 76.6
C5 0.202 1.365 0.350 -178.1 41.5 123.3
C6 -0.381 0.787 -0.894 -84.4 -13.9 -73.7
C7 -1.702 1.112 -1.265 -96.5 8.3 -54.5
C8 -2.330 0.632 -2.438 476.8 -128.7 120.3
C9 -1.490 -0.223 -3.204 -387.9 114.0 -51.4
F10 -2.085 -0.732 -4.329 73.9 5.5 42.3
C11 -0.246 -0.556 -2.861 235.6 -133.2 -89.1
C12 0.347 -0.068 -1.722 42.2 74.1 139.9
N13 2.291 0.260 0.963 -200.4 -16.5 88.1
O14 2.781 1.191 0.039 228.3 -34.8 -27.0
H15 2.130 -0.728 3.280 39.2 13.7 -8.7
H16 1.578 -2.096 2.214 23.4 42.9 42.6
H17 0.690 -1.660 3.692 21.3 -8.5 6.1
H18 -1.313 -1.285 2.778 -7.9 15.4 -29.8
H19 -0.837 -1.770 1.142 31.9 24.7 24.0
H20 -1.575 -0.181 1.364 98.1 -57.3 75.8
H21 0.803 2.213 0.119 61.2 54.5 -19.2
H22 -0.615 1.747 1.016 51.4 -27.2 -63.0
H23 -2.330 1.758 -0.647 44.5 -9.6 11.5
H24 -3.293 0.824 -2.702 -230.3 55.2 -63.8
H25 0.347 -1.197 -3.517 -35.6 9.1 11.7
H26 1.380 -0.305 -1.414 -66.4 -2.9 -47.7
H27 3.764 0.962 0.067 -201.9 60.1 -15.8